## Proton affinities of O=C(O)CCOCOc1ccccc1 (calculated, gas phase, 298.15 K, ±2 kJ/mol)

ion formed: atom, proton affinity (kJ/mol)
- O=C(O)CCOC[OH+]c1ccccc1: O, 876
- OC(=[OH+])CCOCOc1ccccc1: O, 866
- O=C(O)CC[OH+]COc1ccccc1: O, 862